**Computed geometry and vibrations (gas phase, Å, at the energy minimum)**

N#CC/C=C/C(=O)OCc1ccncc1, C11H10N2O2

Harmonic vibrations (cm^-1): 18, 27, 39, 75, 89, 125, 167, 194, 214, 256, 306, 355, 362, 376, 384, 453, 512, 611, 626, 678, 690, 750, 759, 813, 846, 869, 880, 890, 939, 967, 984, 1003, 1005, 1009, 1014, 1036, 1053, 1093, 1110, 1203, 1239, 1243, 1254, 1255, 1302, 1311, 1341, 1372, 1376, 1412, 1446, 1466, 1497, 1532, 1614, 1650, 1716, 1779, 2304, 3054, 3090, 3091, 3153, 3173, 3177, 3182, 3193, 3204, 3210
Zero-point energy: 505 kJ/mol
Entropy at 298.15 K (vibrations below 60 cm^-1 counted as 60): 495.1 J/(mol K)
Rotational constants (GHz): 1.282, 0.245, 0.238

25
C11H10N2O2
C 1.5996 2.6160 2.1756
C 2.0667 -0.4304 -0.0228
H 1.7201 0.4090 4.5467
C 1.9096 0.4665 1.1706
N 1.5838 2.1191 3.4146
H 1.7452 2.2959 0.0520
H -3.6007 -1.0609 -3.6526
H -1.9762 0.5806 -2.5955
O 0.8074 -1.0342 -0.3827
N -3.8624 -3.3921 -1.5594
C -2.1801 -0.4078 -2.2025
H 1.4795 3.6884 2.0934
O 0.3093 0.8067 -1.5844
H -4.3126 -0.3516 -2.2226
C 1.7315 0.7973 3.5365
C -3.7183 -2.3379 -2.0101
C 1.8969 -0.0617 2.4578
C -3.5077 -1.0031 -2.5669
H -1.3893 -1.9789 -1.0179
C -1.2550 -0.9957 -1.4466
H 2.4560 0.1172 -0.8772
H 2.7122 -1.2730 0.2079
H 2.0148 -1.1243 2.6220
C 0.0133 -0.2862 -1.1681
C 1.7564 1.8413 1.0320

N#CC/C=C\C(=O)OCc1ccncc1, C11H10N2O2

Harmonic vibrations (cm^-1): 7, 19, 41, 63, 89, 105, 167, 180, 250, 271, 334, 349, 376, 383, 410, 476, 508, 583, 636, 652, 678, 736, 759, 813, 827, 869, 885, 890, 928, 978, 983, 1005, 1006, 1009, 1012, 1017, 1057, 1092, 1110, 1214, 1234, 1238, 1251, 1254, 1264, 1306, 1318, 1374, 1403, 1441, 1446, 1449, 1498, 1532, 1615, 1650, 1696, 1766, 2303, 3071, 3092, 3117, 3154, 3175, 3177, 3181, 3194, 3209, 3216
Zero-point energy: 505 kJ/mol
Entropy at 298.15 K (vibrations below 60 cm^-1 counted as 60): 496.0 J/(mol K)
Rotational constants (GHz): 1.176, 0.266, 0.240

25
C11H10N2O2
C -1.0060 -1.8255 0.5833
O -0.2868 -0.9223 1.4485
H 1.0009 0.6182 2.8541
C 1.4867 0.5019 1.8971
C 4.3239 2.2351 0.2163
N -3.3979 0.3934 -2.2269
N 5.0886 3.0996 0.1585
H 2.6729 1.1920 -0.5390
H 2.9668 1.8826 2.3647
C 2.5842 1.2082 1.6099
H 3.8725 0.1968 0.2249
H -0.2981 -2.4802 0.0816
H -1.9152 0.0325 -3.6017
C 3.3484 1.1490 0.3128
C -1.8398 -1.0655 -0.4068
H -4.7522 0.6284 -0.6990
H -1.6327 -2.4004 1.2586
H -3.4422 -0.6478 0.9740
C -3.7974 0.1959 -0.9678
C -2.2244 -0.1364 -2.5784
C 0.8680 -0.4458 0.9526
C -1.4144 -0.8658 -1.7151
H -0.4655 -1.2585 -2.0501
C -3.0633 -0.5195 -0.0309
O 1.3229 -0.7662 -0.1212

O=C(Nc1cn(/C=N/O)cn1)N[C@@H]1NCO[C@H]2CSCN[C@@H]12, C11H17N7O3S

Harmonic vibrations (cm^-1): 7, 27, 39, 52, 82, 92, 103, 112, 141, 156, 173, 215, 250, 267, 286, 291, 336, 343, 365, 369, 380, 407, 414, 436, 462, 479, 490, 496, 501, 548, 610, 623, 632, 660, 676, 690, 724, 725, 762, 765, 791, 814, 815, 822, 858, 881, 923, 927, 943, 967, 986, 1001, 1011, 1020, 1043, 1059, 1084, 1102, 1150, 1155, 1171, 1179, 1191, 1203, 1224, 1246, 1256, 1264, 1289, 1295, 1311, 1316, 1335, 1348, 1354, 1365, 1388, 1391, 1399, 1410, 1414, 1418, 1454, 1478, 1485, 1488, 1501, 1514, 1516, 1556, 1616, 1650, 1717, 1757, 3024, 3039, 3061, 3067, 3076, 3100, 3122, 3136, 3139, 3175, 3262, 3302, 3493, 3495, 3527, 3649, 3843
Zero-point energy: 823 kJ/mol
Entropy at 298.15 K (vibrations below 60 cm^-1 counted as 60): 607.7 J/(mol K)
Rotational constants (GHz): 0.636, 0.101, 0.096

39
C11H17N7O3S
H -2.0367 -4.0805 4.3588
S -0.1168 4.2932 -2.3784
O 3.2088 2.8906 -0.5639
C -0.4169 -0.8223 -1.3033
H 4.6088 1.4982 -0.9217
H 2.2449 4.5292 -2.4189
C 1.3630 0.7716 -0.9822
N -1.8529 -3.2967 2.4097
H -0.4092 -2.3087 3.6364
H 0.5366 -0.5546 0.4613
N -0.4971 -1.7579 1.5833
O -0.6057 -0.5097 -2.4685
C 1.8403 3.2359 -0.7581
H 1.6634 4.0884 -0.1010
N 0.5865 -0.3455 -0.5284
H 1.2204 0.8288 -2.0606
N -3.3774 -4.9117 3.0042
H 3.4689 1.7318 -2.2622
C -0.8974 2.7471 -1.8056
H -0.6785 1.9509 -2.5153
C -2.1700 -3.1875 1.0652
C -0.8458 -2.4202 2.6589
H -4.5003 -6.2011 3.7342
C 0.9253 2.0796 -0.3068
H -1.9697 2.9271 -1.8202
C -2.4329 -4.1355 3.3519
H -2.9403 -3.7827 0.6150
N 2.7835 0.5332 -0.7421
O -3.8033 -5.6569 4.1069
C 3.5654 1.6555 -1.1766
H -1.9517 -2.0940 -1.3596
C -1.3175 -2.2295 0.5835
C 1.5792 3.6994 -2.1884
H 1.0921 1.9422 0.7663
H 1.7560 2.9099 -2.9182
H 2.9386 0.3816 0.2492
H -0.8011 3.0263 0.1908
N -0.5013 2.3320 -0.4814
N -1.2592 -1.7576 -0.7143

O=C(Nc1cn(/C=N/O)cn1)N[C@@H]1NCO[C@H]2CSCN[C@H]12, C11H17N7O3S

Harmonic vibrations (cm^-1): 15, 29, 36, 50, 64, 83, 87, 114, 125, 140, 152, 190, 242, 270, 287, 310, 314, 337, 340, 352, 364, 384, 392, 404, 428, 442, 462, 496, 505, 515, 588, 624, 627, 688, 692, 718, 738, 763, 778, 788, 813, 834, 848, 848, 859, 877, 905, 937, 947, 991, 1008, 1011, 1021, 1053, 1073, 1075, 1092, 1114, 1122, 1147, 1150, 1165, 1190, 1194, 1207, 1222, 1248, 1253, 1255, 1279, 1302, 1311, 1316, 1325, 1333, 1357, 1361, 1385, 1389, 1408, 1426, 1434, 1474, 1476, 1481, 1484, 1500, 1517, 1525, 1541, 1584, 1648, 1717, 1750, 2954, 2974, 3053, 3057, 3064, 3066, 3123, 3129, 3130, 3176, 3285, 3316, 3476, 3549, 3595, 3643, 3847
Zero-point energy: 820 kJ/mol
Entropy at 298.15 K (vibrations below 60 cm^-1 counted as 60): 619.3 J/(mol K)
Rotational constants (GHz): 0.805, 0.083, 0.078

39
C11H17N7O3S
C 0.0987 -0.1790 -3.6700
C -0.1800 0.1357 -5.1272
H 0.7530 0.5955 -3.2449
C -0.9676 -0.7967 -1.4568
N 0.9859 2.0049 3.4842
H 0.7561 0.1894 -5.6797
H 1.6792 -1.0600 -1.8570
H -2.9225 2.3541 -4.1008
N -0.2072 -2.0123 -1.6025
H -3.0071 0.6426 -4.5425
H -1.9289 -1.0527 -1.0086
C -2.3578 1.4262 -4.1538
C 1.1643 -0.4461 6.0561
O -0.1859 -1.2332 1.1540
C -0.0885 -0.1009 0.7085
H -0.0449 -2.4154 -0.6889
H 1.8734 -0.2966 8.9129
H 0.9644 -1.5078 5.9756
H -1.2729 1.7714 -2.5237
H 0.3645 -1.2523 3.5186
O 1.6135 -0.8287 8.1580
H 1.5565 2.2680 5.5201
S -1.0030 1.7309 -5.3313
C -1.2012 -0.2382 -2.8595
H -1.8577 -0.9603 -3.3504
H 1.5615 -2.7673 -2.3677
C 1.0325 -1.8201 -2.3196
N -1.9083 1.0414 -2.8305
N -0.3000 0.2170 -0.6195
C 0.6024 -0.2184 3.6688
C 0.5983 0.8598 2.8335
H -0.7882 -0.6601 -5.5589
N 0.2734 0.9639 1.4871
H 0.4581 1.8616 1.0750
N 1.0122 0.3004 4.8928
O 0.7631 -1.4287 -3.6467
H -0.6382 1.1561 -0.7573
C 1.2273 1.6344 4.7170
N 1.5213 0.1219 7.1356

O=C(Nc1cn(/C=N\O)cn1)N[C@@H]1NCO[C@@H]2CSCN[C@@H]12, C11H17N7O3S

Harmonic vibrations (cm^-1): 19, 27, 46, 63, 72, 98, 104, 114, 142, 146, 167, 221, 227, 276, 306, 311, 332, 339, 345, 370, 402, 404, 420, 440, 477, 499, 537, 558, 569, 601, 632, 637, 677, 686, 697, 702, 740, 760, 783, 789, 800, 824, 834, 870, 878, 883, 886, 927, 948, 967, 997, 1009, 1026, 1036, 1060, 1084, 1094, 1122, 1147, 1149, 1160, 1165, 1189, 1202, 1221, 1242, 1246, 1261, 1279, 1285, 1311, 1317, 1329, 1344, 1355, 1365, 1370, 1383, 1393, 1404, 1416, 1431, 1436, 1471, 1473, 1480, 1488, 1503, 1509, 1529, 1604, 1641, 1735, 1769, 2954, 2970, 3020, 3021, 3053, 3060, 3124, 3132, 3148, 3217, 3255, 3373, 3493, 3498, 3510, 3575, 3843
Zero-point energy: 824 kJ/mol
Entropy at 298.15 K (vibrations below 60 cm^-1 counted as 60): 603.9 J/(mol K)
Rotational constants (GHz): 0.713, 0.094, 0.086

39
C11H17N7O3S
H -1.3025 -3.0684 0.1758
H 1.2409 -3.5197 0.3131
H 1.6660 -0.3635 -1.8666
O -2.0828 1.5258 -0.3707
O -3.0488 5.3792 1.8578
H -1.4593 -4.1201 -2.5362
C -1.4955 -4.2490 -1.4544
H 1.5891 5.0086 2.6131
N -2.1606 6.2337 2.5139
S -0.3492 -5.5867 -0.9880
C -0.9883 3.6034 1.2267
H 1.0120 1.1505 0.1298
N 1.6410 -0.5699 -0.8731
H 3.6321 -1.1529 -0.8620
H 1.2046 -4.5929 -2.5418
N -0.4186 4.6464 1.9613
H -3.8831 5.8437 1.9523
O 2.4925 -2.7869 -1.1596
N 0.0984 1.5547 0.2942
H -1.5644 -0.6502 -1.2599
H -2.0226 3.5635 0.9673
C 0.0568 2.7634 0.9722
C 0.0967 -2.4582 -1.1737
H -0.2424 6.4338 3.0077
C 0.3142 -1.0878 -0.5443
N -0.7070 -0.1808 -1.0050
C -0.9791 1.0153 -0.3476
H 2.6670 -1.6526 0.5507
C 1.2592 -3.3751 -0.7771
H 0.1291 -2.3338 -2.2624
C 2.6655 -1.5229 -0.5364
N 1.2360 3.2326 1.5070
C 0.9148 4.3551 2.0862
N -1.2211 -2.9745 -0.8313
C -0.9613 5.8024 2.5072
C 1.1662 -4.7238 -1.4593
H 0.2919 -1.1982 0.5507
H 2.0023 -5.3524 -1.1597
H -2.4893 -4.5919 -1.1778

CC[C@@H]1O[C@@]([C@@H](C)[C@H]2CCCSC2)([C@H](O)[C@@]2(N)C[N@@]2CC)[C@H]1SC, C18H34N2O2S2

Harmonic vibrations (cm^-1): 10, 26, 50, 60, 65, 76, 84, 91, 109, 114, 138, 144, 162, 170, 173, 180, 194, 195, 206, 220, 226, 230, 259, 276, 286, 293, 297, 312, 336, 345, 354, 373, 389, 395, 415, 423, 444, 463, 477, 500, 528, 548, 561, 607, 652, 667, 691, 717, 740, 764, 782, 789, 793, 808, 820, 844, 873, 881, 903, 916, 937, 941, 958, 969, 981, 982, 996, 1001, 1002, 1006, 1010, 1028, 1050, 1056, 1069, 1071, 1086, 1097, 1100, 1110, 1118, 1118, 1122, 1143, 1158, 1161, 1172, 1190, 1204, 1212, 1222, 1226, 1245, 1268, 1272, 1290, 1294, 1298, 1311, 1314, 1316, 1333, 1335, 1338, 1355, 1360, 1373, 1380, 1383, 1386, 1390, 1405, 1415, 1417, 1420, 1424, 1433, 1462, 1469, 1472, 1473, 1485, 1495, 1495, 1497, 1502, 1505, 1507, 1509, 1512, 1514, 1524, 1527, 1655, 2978, 2996, 2998, 3022, 3032, 3038, 3038, 3039, 3041, 3043, 3045, 3046, 3049, 3060, 3070, 3082, 3086, 3090, 3100, 3102, 3104, 3108, 3116, 3117, 3118, 3125, 3125, 3138, 3148, 3154, 3196, 3458, 3553, 3742
Zero-point energy: 1343 kJ/mol
Entropy at 298.15 K (vibrations below 60 cm^-1 counted as 60): 735.2 J/(mol K)
Rotational constants (GHz): 0.249, 0.163, 0.125

58
C18H34N2O2S2
O -0.4957 -0.2970 -1.3205
C 0.0062 -1.4652 0.6923
H -1.7341 -1.5172 2.8450
C -1.6096 1.8683 0.1431
H 1.2659 -5.0431 2.5060
C 0.4550 -4.8082 1.8182
H -3.0914 0.4273 0.8053
H 3.9525 1.5099 -0.0394
C 0.8433 0.2567 -3.3172
H 1.6954 1.1838 -0.9341
C 1.5042 0.1214 -0.7873
N 0.0948 -2.7021 2.9931
H 4.9235 0.2226 0.6935
H -2.0419 4.1870 -2.4120
C 0.6148 2.0497 1.3075
C -2.3588 3.6310 -1.5259
H -0.5412 -0.9668 4.1298
O -1.3425 -1.8608 0.5331
S 3.0624 -0.6922 -0.4226
C -0.7110 -1.4959 3.1994
H -2.5222 4.3567 -0.7258
H -4.4459 3.6385 -2.1154
C 0.3538 -1.5162 2.1722
H -1.5497 -1.6623 -0.3886
H 0.8856 -4.3292 0.9389
C -1.2567 2.6535 -1.1216
H -0.9855 -4.4073 3.3585
H 0.0303 -0.1098 -3.9480
H 0.9934 -1.5262 -2.1294
H 2.2212 0.5594 -4.9579
C 3.9104 0.5821 0.5275
C 2.1860 0.0383 -4.0033
H -2.7178 0.3344 -0.9161
H 2.3608 -1.0212 -4.1908
H 2.3369 -1.3312 1.9506
C -0.4500 1.0782 0.7949
H 3.4179 0.7440 1.4825
H -3.5430 2.2237 -2.6584
H 3.0066 0.4008 -3.3854
H -1.8829 2.6063 0.9068
H -0.0115 -5.7390 1.4980
C 0.1615 -0.0905 -0.0143
C 0.7726 -0.4603 -1.9942
H 0.6654 -2.1715 0.1693
C -0.5637 -3.9039 2.4869
C -3.6720 2.9265 -1.8320
H 0.6676 1.3208 -3.1517
H -1.0854 1.9522 -1.9387
S -4.3213 2.0317 -0.4035
H -1.3798 -3.6764 1.8017
H 0.1485 2.7749 1.9750
N 1.5987 -0.8560 2.4614
H 1.3767 1.5123 1.8646
H 1.7930 -1.0021 3.4451
H 1.0930 2.6096 0.5041
C -2.8585 1.0184 -0.0805
H -0.3305 3.2114 -0.9707
H -0.8956 0.6204 1.6812